Relaxed molecules, calculated positions (Å). Atoms in the order of the SMILES, hydrogens last

| atom | x (Å) | y (Å) | z (Å) |
| --- | --- | --- | --- |
| C1 | -1.249 | -1.216 | 1.523 |
| Si2 | -1.785 | -0.770 | -0.215 |
| C3 | -3.081 | -1.991 | -0.775 |
| C4 | -2.490 | 0.957 | -0.243 |
| C5 | -0.355 | -0.921 | -1.420 |
| C6 | 0.793 | -0.228 | -1.433 |
| C7 | 1.185 | 0.825 | -0.434 |
| C8 | 1.123 | 2.192 | -1.077 |
| O9 | 0.446 | 3.104 | -0.671 |
| C10 | 2.592 | 0.600 | 0.080 |
| C11 | 2.981 | 1.183 | 1.407 |
| C12 | 2.798 | -0.304 | 1.258 |
| H13 | -0.770 | -2.196 | 1.546 |
| H14 | -2.117 | -1.252 | 2.183 |
| H15 | -0.550 | -0.491 | 1.942 |
| H16 | -3.950 | -1.966 | -0.115 |
| H17 | -2.691 | -3.010 | -0.774 |
| H18 | -3.424 | -1.766 | -1.786 |
| H19 | -2.852 | 1.209 | -1.241 |
| H20 | -1.754 | 1.712 | 0.037 |
| H21 | -3.332 | 1.035 | 0.447 |
| H22 | -0.469 | -1.650 | -2.221 |
| H23 | 1.528 | -0.412 | -2.214 |
| H24 | 0.492 | 0.841 | 0.409 |
| H25 | 1.769 | 2.322 | -1.967 |
| H26 | 3.357 | 0.577 | -0.687 |
| H27 | 2.221 | 1.732 | 1.944 |
| H28 | 3.984 | 1.562 | 1.525 |
| H29 | 3.679 | -0.925 | 1.272 |
| H30 | 1.918 | -0.751 | 1.697 |

Bonds of each atom but hydrogen, with their lengths:
C1: Si2 1.873, H13 1.091, H14 1.091, H15 1.091
Si2: C1 1.873, C3 1.867, C4 1.866, C5 1.876
C3: Si2 1.867, H16 1.092, H17 1.091, H18 1.091
C4: Si2 1.866, H19 1.091, H20 1.091, H21 1.091
C5: Si2 1.876, C6 1.341, H22 1.089
C6: C5 1.341, C7 1.503, H23 1.088
C7: C6 1.503, C8 1.512, C10 1.515, H24 1.091
C8: C7 1.512, O9 1.206, H25 1.107
O9: C8 1.206
C10: C7 1.515, C11 1.501, C12 1.499, H26 1.084
C11: C10 1.501, C12 1.506, H27 1.080, H28 1.079
C12: C10 1.499, C11 1.506, H29 1.078, H30 1.080

Double bonds: C5=C6, C8=O9

SMILES: C[Si](C)(C)/C=C\[C@H](C=O)C1CC1


| atom | x (Å) | y (Å) | z (Å) |
| --- | --- | --- | --- |
| N1 | 0.495 | 0.376 | 2.173 |
| C2 | -0.130 | 0.646 | 0.911 |
| O3 | 0.028 | 2.005 | 0.532 |
| C4 | -1.629 | 0.364 | 1.050 |
| O5 | -2.327 | 0.785 | -0.108 |
| C6 | 0.472 | -0.250 | -0.144 |
| C7 | 0.780 | 0.072 | -1.438 |
| C8 | 1.266 | -1.040 | -2.181 |
| C9 | 1.311 | -2.181 | -1.435 |
| S10 | 0.775 | -1.915 | 0.170 |
| H11 | 0.168 | 1.043 | 2.861 |
| H12 | 1.498 | 0.481 | 2.093 |
| H13 | -0.736 | 2.223 | -0.017 |
| H14 | -1.787 | -0.694 | 1.263 |
| H15 | -2.018 | 0.958 | 1.876 |
| H16 | -2.074 | 0.201 | -0.829 |
| H17 | 0.685 | 1.075 | -1.824 |
| H18 | 1.574 | -0.990 | -3.214 |
| H19 | 1.650 | -3.159 | -1.736 |

Bonds of each atom but hydrogen, with their lengths:
N1: C2 1.434, H11 1.013, H12 1.012
C2: N1 1.434, O3 1.420, C4 1.532, C6 1.509
O3: C2 1.420, H13 0.966
C4: C2 1.532, O5 1.416, H14 1.091, H15 1.089
O5: C4 1.416, H16 0.962
C6: C2 1.509, C7 1.369, S10 1.721
C7: C6 1.369, C8 1.423, H17 1.079
C8: C7 1.423, C9 1.364, H18 1.079
C9: C8 1.364, S10 1.713, H19 1.078
S10: C6 1.721, C9 1.713

Aromatic bonds: C6:C7, C6:S10, C7:C8, C8:C9, C9:S10

SMILES: N[C@](O)(CO)c1cccs1